Electron affinities of radicals, computed (gas phase, 298.15 K, ±0.5 kcal/mol):

| radical | anion | electron affinity (kcal/mol) |
| --- | --- | --- |
| [NH]Cc1ccc(Cc2ccccc2)s1 | [NH-]Cc1ccc(Cc2ccccc2)s1 | 26.2 |
| CC(C)(C)N1CC[C](C#N)CC1 | CC(C)(C)N1CC[C-](C#N)CC1 | 30.0 |
| CCOC(=O)[C](N)c1ccccc1 | CCOC(=O)[C-](N)c1ccccc1 | 33.4 |
| CCOC(=O)C([NH])c1ccccc1 | CCOC(=O)C([NH-])c1ccccc1 | 34.2 |
| CS(=O)(=O)[C]1CCNC(=O)C1 | CS(=O)(=O)[C-]1CCNC(=O)C1 | 50.5 |
| CS(=O)(=O)C1[CH]C(=O)NCC1 | CS(=O)(=O)C1[CH-]C(=O)NCC1 | 51.9 |
| CC(C)(C)[CH]C(=O)CC(F)(F)F | CC(C)(C)[CH-]C(=O)CC(F)(F)F | 52.3 |
| [O]C1COC(C(F)(F)F)C1 | [O-]C1COC(C(F)(F)F)C1 | 58.8 |
| [CH2]S(=O)(=O)C1CCNC(=O)C1 | [CH2-]S(=O)(=O)C1CCNC(=O)C1 | 60.2 |
| CC(C)(C)CC(=O)[CH]C(F)(F)F | CC(C)(C)CC(=O)[CH-]C(F)(F)F | 65.2 |
| NC(=O)[C]1CC(C(F)(F)F)OC1=O | NC(=O)[C-]1CC(C(F)(F)F)OC1=O | 70.2 |
| CS(=O)(=O)C1CC[N]C(=O)C1 | CS(=O)(=O)C1CC[N-]C(=O)C1 | 71.6 |
| [C]#CCC1C=C(Oc2ccccc2)C1 | [C-]#CCC1C=C(Oc2ccccc2)C1 | 73.0 |
| [C]#CC=CCc1ccccc1 | [C-]#CC=CCc1ccccc1 | 73.7 |
| [NH]C(=O)C1CC(C(F)(F)F)OC1=O | [NH-]C(=O)C1CC(C(F)(F)F)OC1=O | 83.5 |
| FC(F)(F)C1=C[N]C(C(F)(F)F)=N1 | FC(F)(F)c1c[n-]c(C(F)(F)F)n1 | 94.8 |
| [O]P(=O)(O)Oc1ncccc1Cl | O=P([O-])(O)Oc1ncccc1Cl | 106.1 |